# Calculated conformers (gas phase, atoms numbered as in the SMILES, hydrogens last, ±0.1 kcal/mol)

## CO[C@]1(C(F)(F)F)c2ccc(NC(C)=O)cc2OC[C@H]1CO

conformer: shape | ΔE (kcal/mol)
1: C1-O2-C3-C4 179°; O2-C3-C4-F5 176°; C10-C11-N12-C13 -178°; C11-N12-C13-C14 -178°; C19-C20-C21-O22 -172°; hydrogen bond O22-H···O2 2.28 Å | 0.00
2: C1-O2-C3-C4 178°; O2-C3-C4-F5 176°; C10-C11-N12-C13 -3°; C11-N12-C13-C14 -176°; C19-C20-C21-O22 -172°; hydrogen bond O22-H···O2 2.25 Å | 0.26
3: C1-O2-C3-C4 180°; O2-C3-C4-F5 60°; C10-C11-N12-C13 -4°; C11-N12-C13-C14 -178°; C19-C20-C21-O22 -70° | 0.75
4: C1-O2-C3-C4 179°; O2-C3-C4-F5 179°; C10-C11-N12-C13 -176°; C11-N12-C13-C14 178°; C19-C20-C21-O22 42° | 1.16
5: C1-O2-C3-C4 178°; O2-C3-C4-F5 -61°; C10-C11-N12-C13 -1°; C11-N12-C13-C14 177°; C19-C20-C21-O22 42° | 1.26

## CO[C@]1(/C(F)=N/O)C[C@@H](C(C)=O)c2nscc21

1: C1-O2-C3-C4 -64°; O2-C3-C4-F5 -61°; C4-N6-O7-H21 -178°; C8-C9-C10-C11 -171° | 0.00
2: C1-O2-C3-C4 -58°; O2-C3-C4-F5 -57°; C4-N6-O7-H21 -176°; C8-C9-C10-C11 -171° | 1.27
3: C1-O2-C3-C4 -65°; O2-C3-C4-F5 -64°; C4-N6-O7-H21 0°; C8-C9-C10-C11 -170° | 1.55
4: C1-O2-C3-C4 61°; O2-C3-C4-F5 52°; C4-N6-O7-H21 -180°; C8-C9-C10-C11 124° | 1.79
5: C1-O2-C3-C4 -73°; O2-C3-C4-F5 175°; C4-N6-O7-H21 179°; C8-C9-C10-C11 -172° | 1.89

## CO[C@]1(/C(F)=N\O)C[C@H](C(C)=O)c2nscc21

1: C1-O2-C3-C4 -173°; O2-C3-C4-F5 2°; C4-N6-O7-H21 -177°; C8-C9-C10-C11 169° | 0.00
2: C1-O2-C3-C4 60°; O2-C3-C4-F5 -131°; C4-N6-O7-H21 178°; C8-C9-C10-C11 172° | 0.51
3: C1-O2-C3-C4 67°; O2-C3-C4-F5 31°; C4-N6-O7-H21 -179°; C8-C9-C10-C11 171° | 0.74
4: C1-O2-C3-C4 -73°; O2-C3-C4-F5 -9°; C4-N6-O7-H21 179°; C8-C9-C10-C11 -128° | 0.75
5: C1-O2-C3-C4 67°; O2-C3-C4-F5 -145°; C4-N6-O7-H21 -14°; C8-C9-C10-C11 172°; hydrogen bond O7-H···O2 1.81 Å | 0.93

## CO[C@]1([C@H](F)C(=O)N(c2nccs2)C(F)F)NCC[C@H]1C

1: C1-O2-C3-C4 179°; O2-C3-C4-F5 58°; C3-C4-C6-O7 -25°; C4-C6-N8-C9 27°; C6-N8-C9-N10 42°; hydrogen bond N17-H···O7 2.06 Å | 0.00
2: C1-O2-C3-C4 70°; O2-C3-C4-F5 20°; C3-C4-C6-O7 51°; C4-C6-N8-C9 177°; C6-N8-C9-N10 -177° | 0.60
3: C1-O2-C3-C4 78°; O2-C3-C4-F5 66°; C3-C4-C6-O7 104°; C4-C6-N8-C9 -11°; C6-N8-C9-N10 -40° | 0.98
4: C1-O2-C3-C4 71°; O2-C3-C4-F5 -168°; C3-C4-C6-O7 -8°; C4-C6-N8-C9 -172°; C6-N8-C9-N10 174° | 1.68
5: C1-O2-C3-C4 -62°; O2-C3-C4-F5 64°; C3-C4-C6-O7 -4°; C4-C6-N8-C9 -174°; C6-N8-C9-N10 176°; hydrogen bond N17-H···O7 2.22 Å | 3.56

## CO[C@]1([C@@H](F)C(=O)N(c2nccs2)C(F)F)NCC[C@@H]1C

1: C1-O2-C3-C4 163°; O2-C3-C4-F5 76°; C3-C4-C6-O7 -75°; C4-C6-N8-C9 0°; C6-N8-C9-N10 -68°; hydrogen bond N17-H···N10 2.15 Å | 0.00
2: C1-O2-C3-C4 -44°; O2-C3-C4-F5 81°; C3-C4-C6-O7 -72°; C4-C6-N8-C9 -167°; C6-N8-C9-N10 173° | 1.67
3: C1-O2-C3-C4 -52°; O2-C3-C4-F5 173°; C3-C4-C6-O7 86°; C4-C6-N8-C9 -170°; C6-N8-C9-N10 169° | 4.41
4: C1-O2-C3-C4 -60°; O2-C3-C4-F5 -169°; C3-C4-C6-O7 -45°; C4-C6-N8-C9 -173°; C6-N8-C9-N10 175°; hydrogen bond N17-H···O7 2.16 Å | 5.32
5: C1-O2-C3-C4 -51°; O2-C3-C4-F5 162°; C3-C4-C6-O7 74°; C4-C6-N8-C9 179°; C6-N8-C9-N10 178° | 6.89

## CO[C@]1(C(F)F)C[C@@H](C#N)CN1

1: C1-O2-C3-C4 -180°; O2-C3-C4-F5 173° | 0.00
2: C1-O2-C3-C4 -79°; O2-C3-C4-F5 -172° | 0.12
3: C1-O2-C3-C4 -64°; O2-C3-C4-F5 73° | 1.21
4: C1-O2-C3-C4 54°; O2-C3-C4-F5 45° | 1.60
5: C1-O2-C3-C4 -177°; O2-C3-C4-F5 -58° | 2.23